**Heats of reaction (computed, isolated molecules, 298.15 K, machine-learned potential, ±0.7 kcal/mol)**

reaction	ΔH (kcal/mol)
COCCC(C)OC(=O)CNC(C)=O + ClCl → COCC(Cl)C(C)OC(=O)CNC(C)=O + Cl	-27.7
COCCC(C)OC(=O)CNC(C)=O + ClCl → CC(=O)NCC(=O)OC(C)CCOCCl + Cl	-33.3
COCCC(C)OC(C)=O + O → CC(=O)O + COCCC(C)O	2.5
COCCC(C)OC(C)=O + ClCl → CC(=O)OC(C)CCOCCl + Cl	-31.7
COc1ccc(CC(=O)OC(C)C)cc1 + C → CC(=O)OC(C)C + COc1ccc(C)cc1	2.1
COc1ccc(CC(=O)OC(C)C)cc1 + O → CC(C)O + COc1ccc(CC(=O)O)cc1	5.1
CSCC(=O)OC(C)C + OO → CC(C)OC(=O)CS(C)=O + O	-51.4
CSCC(=O)OC(C)C + C → CC(C)OC=O + CCSC	8.8
CSCC(C)OC(=O)Cc1ccco1 + ClCl → CSC(Cl)C(C)OC(=O)Cc1ccco1 + Cl	-27.9
CSCC(C)OC(=O)Cc1ccco1 + C → CCOC(=O)Cc1ccco1 + CCSC	7.2
CSCC(C)OC(C)=O + OO → CC(=O)OC(C)CS(C)=O + O	-51.0
CSCC(C)OC(C)=O + C → CCOC(C)=O + CCSC	7.0